Calculated enthalpies of isomers of C10H17NO (isolated molecules, 298.15 K, from a machine-learned potential, ±0.2 kcal/mol)

{"isomer": "C=C(C)[C@H]1NC(=O)[C@H]1C(C)(C)C", "relative_enthalpy_kcal_per_mol": 4.4}
{"isomer": "C=C(C)[C@H]1NC(=O)[C@@H]1C(C)(C)C", "relative_enthalpy_kcal_per_mol": 0.0}